## Computed conformers (isolated molecules, atoms numbered as in the SMILES, hydrogens last, machine-learned potential, ±0.1 kcal/mol)

### COC(=O)[C@H](NC(C)=O)c1ccccc1

conformer: shape | relative energy (kcal/mol)
- 1: C1-O2-C3-O4 2°; O2-C3-C5-N6 -163°; C3-C5-N6-C7 155°; C5-N6-C7-C8 -178°; C3-C5-C10-C11 -138° | 0.00
- 2: C1-O2-C3-O4 -1°; O2-C3-C5-N6 -153°; C3-C5-N6-C7 62°; C5-N6-C7-C8 -172°; C3-C5-C10-C11 49° | 0.68
- 3: C1-O2-C3-O4 -1°; O2-C3-C5-N6 -151°; C3-C5-N6-C7 60°; C5-N6-C7-C8 -173°; C3-C5-C10-C11 -126° | 0.69
- 4: C1-O2-C3-O4 4°; O2-C3-C5-N6 34°; C3-C5-N6-C7 55°; C5-N6-C7-C8 -177°; C3-C5-C10-C11 -114° | 2.12
- 5: C1-O2-C3-O4 3°; O2-C3-C5-N6 -162°; C3-C5-N6-C7 170°; C5-N6-C7-C8 -7°; C3-C5-C10-C11 -91° | 2.69

### COC(=O)[C@H](OC(C)=O)c1ccccc1

- 1: C1-O2-C3-O4 0°; O2-C3-C5-O6 -159°; C3-C5-O6-C7 65°; C5-O6-C7-C8 -176°; C3-C5-C10-C11 67° | 0.00
- 2: C1-O2-C3-O4 3°; O2-C3-C5-O6 26°; C3-C5-O6-C7 63°; C5-O6-C7-C8 -179°; C3-C5-C10-C11 -91° | 1.05
- 3: C1-O2-C3-O4 3°; O2-C3-C5-O6 26°; C3-C5-O6-C7 62°; C5-O6-C7-C8 -179°; C3-C5-C10-C11 -82° | 1.06
- 4: C1-O2-C3-O4 -5°; O2-C3-C5-O6 -35°; C3-C5-O6-C7 -53°; C5-O6-C7-C8 -177°; C3-C5-C10-C11 39° | 3.67

### COC(=O)[C@H](c1ccccc1)N(C)C

- 1: C1-O2-C3-O4 -3°; O2-C3-C5-C6 -90°; C3-C5-C6-C7 111°; C3-C5-N12-C13 179° | 0.00
- 2: C1-O2-C3-O4 -3°; O2-C3-C5-C6 -85°; C3-C5-C6-C7 167°; C3-C5-N12-C13 -60° | 0.70
- 3: C1-O2-C3-O4 -2°; O2-C3-C5-C6 -80°; C3-C5-C6-C7 -44°; C3-C5-N12-C13 74° | 1.47

### COC(=O)[C@H](c1ccccc1)c1ccc(F)cc1

- 1: C1-O2-C3-O4 -1°; O2-C3-C5-C6 -99°; C3-C5-C6-C7 -36°; C3-C5-C12-C13 -112° | 0.00
- 2: C1-O2-C3-O4 3°; O2-C3-C5-C6 -145°; C3-C5-C6-C7 -127°; C3-C5-C12-C13 -133° | 0.53
- 3: C1-O2-C3-O4 -1°; O2-C3-C5-C6 60°; C3-C5-C6-C7 -157°; C3-C5-C12-C13 -106° | 0.85
- 4: C1-O2-C3-O4 1°; O2-C3-C5-C6 81°; C3-C5-C6-C7 147°; C3-C5-C12-C13 96° | 1.07
- 5: C1-O2-C3-O4 -1°; O2-C3-C5-C6 44°; C3-C5-C6-C7 -103°; C3-C5-C12-C13 -140° | 1.21

### COC(=O)[C@H](c1ccccc1)c1cccs1

- 1: C1-O2-C3-O4 -2°; O2-C3-C5-C6 -101°; C3-C5-C6-C7 108°; C3-C5-C12-C13 21° | 0.00
- 2: C1-O2-C3-O4 -1°; O2-C3-C5-C6 -92°; C3-C5-C6-C7 -47°; C3-C5-C12-C13 112° | 0.31
- 3: C1-O2-C3-O4 -1°; O2-C3-C5-C6 -95°; C3-C5-C6-C7 -46°; C3-C5-C12-C13 -112° | 0.38
- 4: C1-O2-C3-O4 -2°; O2-C3-C5-C6 -97°; C3-C5-C6-C7 -42°; C3-C5-C12-C13 -103° | 0.42
- 5: C1-O2-C3-O4 0°; O2-C3-C5-C6 60°; C3-C5-C6-C7 86°; C3-C5-C12-C13 33° | 0.82

### CO[C@H](CC#N)c1ccccc1

- 1: C1-O2-C3-C4 -169°; O2-C3-C4-C5 173°; O2-C3-C7-C8 -144° | 0.00
- 2: C1-O2-C3-C4 -167°; O2-C3-C4-C5 63°; O2-C3-C7-C8 40° | 0.27
- 3: C1-O2-C3-C4 -65°; O2-C3-C4-C5 -55°; O2-C3-C7-C8 -153° | 2.48
- 4: C1-O2-C3-C4 70°; O2-C3-C4-C5 166°; O2-C3-C7-C8 -60° | 3.70
- 5: C1-O2-C3-C4 63°; O2-C3-C4-C5 51°; O2-C3-C7-C8 -50° | 3.91